Vibrations, calculated (isolated molecules, harmonic)

CN(C)[C@@H]1CCC(=O)N1, C6H12N2O:

Harmonic vibrations (cm^-1): 75, 89, 163, 246, 258, 278, 298, 393, 429, 485, 494, 553, 590, 652, 757, 810, 850, 905, 944, 1000, 1024, 1071, 1075, 1110, 1120, 1171, 1190, 1233, 1245, 1265, 1305, 1313, 1330, 1370, 1424, 1439, 1450, 1474, 1477, 1492, 1501, 1512, 1517, 1528, 1789, 2952, 2975, 3069, 3076, 3078, 3086, 3091, 3124, 3131, 3134, 3143, 3642
Zero-point energy: 5.033 eV
Entropy at 298.15 K (vibrations below 60 cm^-1 counted as 60): 385.9 J/(mol K)
Rotational constants (GHz): 2.839, 1.221, 1.103

C1CC[C@@H]2C[C@@H]3NCCC[C@@H]3[C@@H]2CC1, C13H23N:

Harmonic vibrations (cm^-1): 45, 110, 141, 179, 216, 249, 287, 304, 323, 356, 372, 376, 404, 434, 504, 513, 552, 601, 711, 738, 754, 777, 805, 820, 828, 838, 855, 884, 895, 928, 946, 969, 989, 991, 1021, 1024, 1043, 1056, 1068, 1087, 1093, 1102, 1132, 1139, 1159, 1172, 1181, 1214, 1215, 1220, 1239, 1263, 1268, 1291, 1300, 1304, 1311, 1330, 1336, 1339, 1351, 1360, 1368, 1372, 1382, 1385, 1391, 1395, 1400, 1402, 1410, 1420, 1475, 1483, 1489, 1494, 1495, 1496, 1505, 1507, 1511, 1539, 2926, 2930, 3000, 3013, 3017, 3019, 3024, 3028, 3032, 3036, 3043, 3049, 3053, 3055, 3057, 3063, 3074, 3082, 3082, 3093, 3111, 3113, 3515
Zero-point energy: 9.463 eV
Entropy at 298.15 K (vibrations below 60 cm^-1 counted as 60): 441.4 J/(mol K)
Rotational constants (GHz): 1.206, 0.546, 0.467

C1CC[C@@H]2C[C@@H]3NCCC[C@@H]3[C@H]2CC1, C13H23N:

Harmonic vibrations (cm^-1): 67, 85, 133, 163, 214, 232, 244, 278, 318, 351, 378, 396, 410, 447, 474, 502, 518, 564, 643, 651, 754, 766, 795, 819, 835, 860, 871, 903, 906, 917, 946, 961, 977, 1023, 1032, 1040, 1049, 1052, 1061, 1086, 1098, 1117, 1124, 1148, 1150, 1173, 1184, 1203, 1219, 1234, 1238, 1242, 1268, 1286, 1298, 1299, 1313, 1321, 1333, 1339, 1350, 1355, 1370, 1376, 1381, 1386, 1388, 1391, 1396, 1404, 1406, 1422, 1484, 1486, 1488, 1490, 1496, 1498, 1501, 1504, 1509, 1511, 2989, 3004, 3009, 3011, 3012, 3013, 3015, 3019, 3025, 3025, 3028, 3029, 3037, 3050, 3053, 3062, 3063, 3070, 3072, 3075, 3088, 3102, 3522
Zero-point energy: 9.440 eV
Entropy at 298.15 K (vibrations below 60 cm^-1 counted as 60): 448.4 J/(mol K)
Rotational constants (GHz): 1.490, 0.423, 0.386

C1CC[C@@H]2C[C@@H]3NCCC[C@H]3[C@H]2CC1, C13H23N:

Harmonic vibrations (cm^-1): 78, 89, 142, 187, 198, 222, 278, 292, 332, 354, 356, 393, 412, 438, 471, 497, 512, 557, 578, 697, 764, 784, 799, 813, 843, 869, 877, 904, 911, 918, 950, 973, 986, 1008, 1021, 1047, 1056, 1073, 1088, 1095, 1102, 1121, 1139, 1158, 1161, 1177, 1185, 1205, 1220, 1229, 1237, 1252, 1275, 1278, 1290, 1302, 1309, 1328, 1337, 1345, 1348, 1364, 1373, 1376, 1379, 1386, 1389, 1395, 1401, 1407, 1412, 1427, 1478, 1486, 1486, 1491, 1494, 1497, 1501, 1503, 1509, 1509, 2885, 2933, 3000, 3005, 3010, 3011, 3016, 3020, 3024, 3025, 3029, 3033, 3036, 3054, 3058, 3063, 3068, 3070, 3076, 3083, 3087, 3088, 3515
Zero-point energy: 9.442 eV
Entropy at 298.15 K (vibrations below 60 cm^-1 counted as 60): 445.3 J/(mol K)
Rotational constants (GHz): 1.469, 0.438, 0.363

N#CCNc1cccc(C2CC2)c1, C11H12N2:

Harmonic vibrations (cm^-1): 35, 56, 71, 137, 148, 183, 240, 267, 346, 359, 385, 410, 459, 507, 542, 585, 632, 646, 704, 713, 788, 793, 832, 861, 880, 884, 897, 932, 946, 982, 1011, 1025, 1052, 1076, 1094, 1102, 1130, 1133, 1187, 1199, 1206, 1239, 1274, 1299, 1321, 1361, 1378, 1424, 1472, 1478, 1489, 1504, 1524, 1554, 1644, 1662, 2286, 3073, 3125, 3143, 3147, 3172, 3173, 3184, 3190, 3201, 3230, 3243, 3597
Zero-point energy: 5.630 eV
Entropy at 298.15 K (vibrations below 60 cm^-1 counted as 60): 450.1 J/(mol K)
Rotational constants (GHz): 0.988, 0.667, 0.456

N[C@@](O)(S)Cc1ccc([N+](=O)[O-])cc1, C8H10N2O3S:

Harmonic vibrations (cm^-1): 36, 49, 53, 72, 148, 201, 212, 267, 296, 303, 337, 352, 363, 407, 419, 431, 434, 475, 529, 532, 640, 646, 694, 732, 778, 817, 822, 854, 870, 881, 896, 911, 947, 987, 999, 1037, 1069, 1124, 1134, 1162, 1199, 1216, 1232, 1269, 1336, 1337, 1350, 1387, 1412, 1449, 1480, 1535, 1585, 1649, 1652, 1655, 2710, 3076, 3138, 3189, 3206, 3234, 3235, 3503, 3596, 3809
Zero-point energy: 4.919 eV
Entropy at 298.15 K (vibrations below 60 cm^-1 counted as 60): 483.7 J/(mol K)
Rotational constants (GHz): 1.992, 0.251, 0.239